# Calculated geometry (isolated molecules, Å, at the energy minimum)

## N#Cc1ccc2ccc(N)nc2c1, C10H7N3

20
N#Cc1ccc2ccc(N)nc2c1 C10H7N3
H 1.94 -1.79 -2.64
H -1.56 3.17 0.30
C -0.42 1.74 -0.80
N -0.73 0.12 1.47
N -1.97 1.76 2.49
C -0.05 -0.33 0.38
C 1.19 -2.14 -0.64
C 0.14 0.44 -0.79
H -0.30 2.36 -1.68
H 0.35 -2.22 1.34
C -1.11 2.19 0.28
H -1.86 1.21 3.33
C -1.24 1.33 1.42
C 1.38 -1.37 -1.81
H -2.05 2.75 2.64
C 0.86 -0.10 -1.88
C 0.49 -1.63 0.44
N 2.20 -4.52 -0.53
C 1.75 -3.46 -0.57
H 0.99 0.50 -2.76

Rotational constants (GHz): 2.115, 0.493, 0.400

## O=C(C[SiH3])O/N=C/c1cccs1, C7H9NO2SSi

21
O=C(C[SiH3])O/N=C/c1cccs1 C7H9NO2SSi
H 2.97 1.13 -3.21
Si 2.20 1.50 -2.01
H 2.34 2.95 -1.76
H -3.86 1.91 1.90
O 1.59 -1.50 -0.35
H 2.36 0.94 0.37
C -3.82 -0.26 1.60
C -3.34 1.01 1.62
C 2.88 0.59 -0.51
C 2.78 -0.90 -0.66
H 3.94 0.82 -0.44
O 3.65 -1.61 -1.07
H -4.83 -0.53 1.90
C -0.47 -1.28 0.36
H -0.52 -2.36 0.21
S -1.71 1.10 1.09
C -1.65 -0.60 0.84
H 0.77 1.18 -2.22
C -2.85 -1.20 1.16
H -3.02 -2.26 1.07
N 0.59 -0.62 0.11

Rotational constants (GHz): 1.521, 0.340, 0.291

## O=C(C[SiH3])O/N=C\c1cccs1, C7H9NO2SSi

21
O=C(C[SiH3])O/N=C\c1cccs1 C7H9NO2SSi
C -0.54 1.03 3.06
H 0.84 1.60 -2.61
H 0.22 1.70 3.44
N 1.01 -0.02 -0.13
H 2.24 -1.02 -1.88
H 0.11 0.32 -4.51
O -0.03 -0.87 -0.53
S -1.81 -0.61 1.56
Si 1.18 0.49 -3.50
O -0.73 -2.19 -2.13
H 2.46 0.76 -4.18
C -0.42 0.37 1.86
C 0.74 0.51 1.01
H 1.51 1.17 1.36
C -1.75 0.75 3.73
C -2.53 -0.13 3.02
H -3.50 -0.52 3.29
H -2.04 1.17 4.68
H 1.53 -1.93 -3.25
C 1.37 -1.12 -2.53
C 0.14 -1.46 -1.76

Rotational constants (GHz): 1.761, 0.352, 0.313

## N#CCC1C=COC=C1, C7H7NO

16
N#CCC1C=COC=C1 C7H7NO
H -0.01 1.92 0.20
C -2.01 1.59 0.71
C 1.97 -0.90 -0.22
C 1.15 -0.51 0.76
C -0.59 1.27 0.86
H -1.67 -0.43 -1.22
H 3.01 -1.11 -0.08
C 0.26 -0.93 -1.78
C -0.65 -0.53 -0.89
H 1.57 -0.39 1.75
C -0.30 -0.21 0.54
H 0.04 -1.15 -2.81
N -3.14 1.80 0.57
O 1.59 -1.11 -1.51
H -0.92 -0.80 1.21
H -0.30 1.50 1.89

Rotational constants (GHz): 4.242, 1.030, 0.874

## CCC[P@@](C)c1nnc[nH]1, C6H12N3P

22
CCC[P@@](C)c1nnc[nH]1 C6H12N3P
C 0.28 0.94 1.62
H 1.11 -0.08 -3.31
H 0.07 2.01 1.53
H 2.09 1.03 0.44
H 1.67 -1.08 -1.95
C 1.51 -0.06 -2.29
H -2.68 0.71 -1.54
H 0.34 0.98 3.79
P 0.34 0.83 -1.19
N -0.82 -1.72 -0.79
C -2.92 -1.36 -1.12
H 1.36 -0.58 0.51
C 1.14 0.49 0.44
C -0.96 -0.45 -1.09
H -0.68 0.42 1.58
N -2.28 -0.18 -1.30
H 2.45 0.48 -2.31
H -3.99 -1.49 -1.21
H 1.92 1.17 3.02
C 0.96 0.65 2.95
H 1.14 -0.42 3.07
N -2.07 -2.30 -0.81

Rotational constants (GHz): 1.500, 0.818, 0.634

## CCN1C[C@@](C)(N)c2c1n[nH]c2Cc1nnon1, C10H15N7O

33
CCN1C[C@@](C)(N)c2c1n[nH]c2Cc1nnon1 C10H15N7O
H 0.26 -1.27 2.67
H 2.57 -1.60 3.39
H 3.01 -2.72 2.10
H -2.42 1.59 -1.20
H -1.39 2.80 -1.96
N -1.67 0.75 -5.28
C -1.58 1.73 -1.87
C -1.68 -1.37 0.90
N -1.74 0.89 1.75
C 1.12 -0.05 -0.13
H -1.05 -2.14 0.47
H 3.49 -0.80 0.58
H -2.51 -1.16 0.22
H -1.20 1.72 2.01
C 2.85 -0.67 1.45
N 0.82 0.97 -1.93
C -0.87 -0.11 1.15
H 4.22 -1.64 2.80
C 0.42 -0.45 1.97
H 0.72 0.44 2.55
H 3.04 0.33 1.85
H -2.09 -1.74 1.84
O -2.93 0.35 -4.86
N 1.78 0.30 -1.22
N 1.48 -0.78 1.00
C -0.21 0.38 -0.11
C -0.39 1.03 -1.30
C -1.94 1.21 -3.22
N -1.08 1.27 -4.30
H 1.03 1.30 -2.85
C 3.18 -1.72 2.50
N -3.07 0.65 -3.55
H -2.16 0.53 2.60

Rotational constants (GHz): 0.896, 0.229, 0.201